## Reaction enthalpies from bond strengths, calculated (isolated molecules, 298.15 K, bond dissociation enthalpies in kJ/mol, machine-learned potential, ±2 kJ/mol)

O=C(OCCl)C(O)C1CC1 + N (ammonia) → NO (hydroxylamine) + O=C(CC1CC1)OCCl
Broken: O-C in O=C(OCCl)C(O)C1CC1 365.7, N-H in N (ammonia) 448.6
Formed: O-N in NO (hydroxylamine) 265.9, C-H in O=C(CC1CC1)OCCl 376.3
ΔH = 814.3 - 642.2 = 172.1 kJ/mol

C=CCOC=Cc1ccc(OC)cc1 + CCl (chloromethane) → C (methane) + C=CCOC=Cc1ccc(OCCl)cc1
Broken: H-C in C=CCOC=Cc1ccc(OC)cc1 407.3, C-Cl in CCl (chloromethane) 349.7
Formed: H-C in C (methane) 438.0, C-Cl in C=CCOC=Cc1ccc(OCCl)cc1 342.9
ΔH = 757.0 - 780.9 = -23.9 kJ/mol

CC(=O)c1cccc(NCCN)c1 + N (ammonia) → NCN + CNc1cccc(C(C)=O)c1
Broken: C-C in CC(=O)c1cccc(NCCN)c1 315.6, N-H in N (ammonia) 448.6
Formed: C-N in NCN 342.5, C-H in CNc1cccc(C(C)=O)c1 383.2
ΔH = 764.2 - 725.7 = 38.5 kJ/mol